Conformers (calculated, gas phase, atoms numbered as in the SMILES, hydrogens last, machine-learned potential, ±0.004 eV):

O=[N+]([O-])c1cccc(CC[C@@]23CCC[C@@H]2CSC3)c1

{"conformer": "1", "shape": "O1-N2-C4-C5 -1°; C7-C8-C9-C10 -87°; C8-C9-C10-C11 -179°; C9-C10-C11-C12 57°", "relative_energy_ev": 0.000}
{"conformer": "2", "shape": "O1-N2-C4-C5 -179°; C7-C8-C9-C10 98°; C8-C9-C10-C11 -178°; C9-C10-C11-C12 58°", "relative_energy_ev": 0.013}
{"conformer": "3", "shape": "O1-N2-C4-C5 -1°; C7-C8-C9-C10 117°; C8-C9-C10-C11 -60°; C9-C10-C11-C12 74°", "relative_energy_ev": 0.032}
{"conformer": "4", "shape": "O1-N2-C4-C5 -179°; C7-C8-C9-C10 92°; C8-C9-C10-C11 180°; C9-C10-C11-C12 71°", "relative_energy_ev": 0.039}
{"conformer": "5", "shape": "O1-N2-C4-C5 179°; C7-C8-C9-C10 -67°; C8-C9-C10-C11 -66°; C9-C10-C11-C12 70°", "relative_energy_ev": 0.042}

O=[N+]([O-])c1cccc(CC[C@@]23CCC[C@H]2CSC3)c1

{"conformer": "1", "shape": "O1-N2-C4-C5 -2°; C7-C8-C9-C10 -90°; C8-C9-C10-C11 -176°; C9-C10-C11-C12 72°", "relative_energy_ev": 0.000}
{"conformer": "2", "shape": "O1-N2-C4-C5 2°; C7-C8-C9-C10 95°; C8-C9-C10-C11 -175°; C9-C10-C11-C12 74°", "relative_energy_ev": 0.015}
{"conformer": "3", "shape": "O1-N2-C4-C5 4°; C7-C8-C9-C10 68°; C8-C9-C10-C11 64°; C9-C10-C11-C12 52°", "relative_energy_ev": 0.026}
{"conformer": "4", "shape": "O1-N2-C4-C5 -178°; C7-C8-C9-C10 109°; C8-C9-C10-C11 -63°; C9-C10-C11-C12 85°", "relative_energy_ev": 0.039}
{"conformer": "5", "shape": "O1-N2-C4-C5 2°; C7-C8-C9-C10 -109°; C8-C9-C10-C11 64°; C9-C10-C11-C12 52°", "relative_energy_ev": 0.046}

COC(=O)c1ccc2ccc(C(F)(F)F)cc2n1

{"conformer": "1", "shape": "C1-O2-C3-O4 0°; O2-C3-C5-C6 -180°; C10-C11-C12-F13 179°", "relative_energy_ev": 0.000}
{"conformer": "2", "shape": "C1-O2-C3-O4 0°; O2-C3-C5-C6 -1°; C10-C11-C12-F13 59°", "relative_energy_ev": 0.067}
{"conformer": "3", "shape": "C1-O2-C3-O4 -167°; O2-C3-C5-C6 -146°; C10-C11-C12-F13 58°", "relative_energy_ev": 0.325}